Distorted molecules: calculated positions (Å), displacements from the relaxed shape (Å), forces (eV/Å, ±0.009) and work on the way back, half of force times distance (eV); atoms in the order of the SMILES, hydrogens last

# O=C(Br)Cc1ccc(Cl)cc1

atom	x (Å)	y (Å)	z (Å)	dx (Å)	dy (Å)	dz (Å)	Fx (eV/Å)	Fy (eV/Å)	Fz (eV/Å)	work (eV)
O1	2.96	-0.98	1.49	-0.04	-0.02	-0.01	5.82	-1.56	-1.67	0.09
C2	1.89	-0.76	1.75	0.02	-0.01	-0.02	-6.11	1.63	1.30	0.08
Br3	1.55	0.68	3.12	0.16	0.07	0.02	-0.34	-0.20	-0.19	0.04
C4	0.60	-1.38	1.19	-0.05	0.02	0.03	0.89	-2.53	-0.51	0.06
C5	-0.15	-0.59	0.21	-0.14	-0.12	0.03	6.94	1.17	-5.85	0.64
C6	-1.20	0.21	0.39	-0.01	0.02	-0.11	1.04	-7.06	11.78	0.72
C7	-1.85	1.00	-0.27	-0.06	-0.06	0.14	5.97	1.33	-11.39	1.02
C8	-1.15	1.31	-1.52	0.03	0.04	0.12	-2.32	0.55	-1.20	0.10
Cl9	-1.88	2.37	-2.77	0.04	0.02	0.00	-0.14	-0.16	0.93	0.00
C10	-0.06	0.70	-2.02	-0.06	0.06	-0.04	3.61	-4.08	4.58	0.32
C11	0.71	-0.27	-1.07	0.12	-0.04	-0.01	-10.74	3.92	2.78	0.74
H12	-0.01	-1.66	2.01	0.03	0.01	0.06	-0.62	-0.12	1.03	-0.02
H13	0.90	-2.39	0.69	-0.11	-0.08	0.04	-0.20	1.72	0.87	0.04
H14	-1.57	0.00	1.52	0.08	-0.02	0.06	0.18	0.63	-2.27	0.07
H15	-2.53	1.54	-0.05	0.18	-0.02	0.11	-8.84	6.45	3.11	0.69
H16	0.45	0.75	-2.92	-0.01	-0.07	0.02	0.14	1.02	-1.86	0.05
H17	1.50	-0.79	-1.23	-0.01	-0.06	0.09	4.72	-2.72	-1.45	0.01

Sum of the work: 4.65 eV. Energy above the relaxed shape: 4.65 eV

# N#CC/C=C/[C@H]1C[C@H]1c1ccc(C(F)(F)F)cc1

atom	x (Å)	y (Å)	z (Å)	dx (Å)	dy (Å)	dz (Å)	Fx (eV/Å)	Fy (eV/Å)	Fz (eV/Å)	work (eV)
N1	0.61	-3.83	0.67	-0.03	-0.08	0.00	-1.37	3.56	5.14	0.12
C2	0.29	-3.22	1.68	0.08	0.07	0.04	2.27	-5.39	-7.25	0.24
C3	-0.27	-2.77	2.85	0.05	-0.09	0.00	-4.38	4.98	3.30	0.33
C4	-0.04	-1.11	2.95	-0.02	0.10	0.00	-5.02	-10.51	6.87	0.48
C5	0.50	-0.47	2.12	-0.10	0.03	0.11	8.30	7.37	-14.04	1.08
C6	0.86	1.04	2.12	-0.02	0.10	-0.01	1.01	-6.02	-4.95	0.29
C7	2.07	1.53	1.42	-0.02	0.02	-0.02	-1.26	-3.18	-0.72	0.01
C8	0.81	1.83	0.85	0.07	-0.02	-0.05	-4.04	3.14	0.81	0.19
C9	0.22	1.23	-0.34	0.01	-0.10	0.04	-1.20	3.25	1.39	0.14
C10	-1.01	1.70	-0.72	0.06	-0.03	0.06	-1.63	-0.66	-2.10	0.10
C11	-1.61	1.31	-1.95	0.02	0.04	0.01	-2.28	-0.44	-0.87	0.04
C12	-1.02	0.36	-2.80	-0.11	-0.03	-0.03	6.52	-0.15	1.14	0.37
C13	-1.58	-0.16	-4.14	-0.03	-0.04	-0.12	13.15	6.37	1.54	0.42
F14	-2.04	0.82	-4.73	0.04	-0.06	0.01	-1.23	4.80	-4.47	0.19
F15	-2.41	-0.88	-3.93	0.14	0.10	-0.16	-12.25	-12.15	2.45	1.66
F16	-0.57	-0.85	-4.94	0.11	-0.09	-0.13	-1.41	1.52	1.05	0.21
C17	0.50	0.02	-2.44	0.14	0.04	-0.05	-5.45	0.44	-0.21	0.37
C18	0.93	0.53	-1.20	0.01	0.07	0.01	3.57	-4.60	-4.08	0.16
H19	0.10	-3.12	3.84	0.00	0.09	0.13	-0.23	-0.37	-1.04	0.08
H20	-1.55	-2.79	2.82	-0.15	0.07	-0.07	3.70	-0.52	0.09	0.30
H21	-0.18	-0.70	3.85	0.18	0.03	-0.02	-1.29	1.07	3.41	0.13
H22	0.90	-1.01	1.08	-0.02	-0.02	-0.02	-1.19	1.24	2.57	0.03
H23	0.51	1.34	2.94	-0.08	-0.05	-0.13	-2.22	3.67	6.34	0.42
H24	2.53	2.20	1.93	-0.11	-0.09	-0.02	3.16	4.37	2.67	0.40
H25	2.66	0.79	1.00	-0.05	-0.02	0.11	1.19	-1.29	-0.91	0.07
H26	0.33	2.89	1.12	-0.05	0.05	-0.03	1.44	-2.29	-0.95	0.08
H27	-1.62	2.38	-0.19	0.01	-0.03	-0.04	-0.01	0.57	0.94	0.03
H28	-2.71	1.69	-2.21	-0.09	0.10	0.05	2.52	-0.69	0.65	0.13
H29	0.94	-0.78	-3.08	0.02	-0.08	-0.06	0.14	1.19	0.85	0.07
H30	1.94	0.13	-0.99	0.02	-0.01	-0.05	-0.51	0.74	0.39	0.02

Sum of the work: 8.16 eV. Energy above the relaxed shape: 7.86 eV

# Cc1ccc(CC(N)=O)cc1

atom	x (Å)	y (Å)	z (Å)	dx (Å)	dy (Å)	dz (Å)	Fx (eV/Å)	Fy (eV/Å)	Fz (eV/Å)	work (eV)
C1	0.09	-0.15	-3.59	0.26	0.10	-0.08	-6.82	-7.08	-2.06	1.16
C2	0.00	-0.37	-2.25	-0.02	-0.09	-0.23	2.35	3.94	12.50	1.64
C3	-0.94	-1.01	-1.14	-0.16	0.07	0.06	0.95	-0.91	-10.26	0.42
C4	-0.74	-1.25	0.07	-0.16	-0.13	-0.10	6.84	6.55	6.23	1.28
C5	0.33	-0.28	0.85	-0.10	0.10	0.07	-0.37	-2.62	-3.36	0.23
C6	0.56	-0.47	2.31	-0.05	-0.08	0.04	5.13	3.56	-8.79	0.45
C7	0.03	0.47	3.00	0.20	-0.19	-0.06	-12.31	14.18	11.53	2.92
N8	-1.10	1.37	2.46	-0.01	-0.01	0.09	6.35	-12.74	-10.86	0.46
O9	-0.03	0.86	4.27	-0.05	0.05	0.02	3.02	-3.34	-3.78	0.20
C10	1.22	0.40	0.05	-0.01	-0.02	0.09	-1.11	1.96	-1.15	0.07
C11	0.90	0.57	-1.44	-0.13	0.10	-0.03	1.34	-3.31	0.14	0.25
H12	-1.11	-0.50	-3.94	0.06	0.10	-0.16	2.70	0.48	0.33	-0.08
H13	-0.04	0.72	-3.90	0.01	-0.04	-0.01	0.33	7.40	-2.42	0.13
H14	0.60	-0.84	-4.14	0.04	0.04	-0.13	2.01	-1.45	-1.53	-0.11
H15	-1.44	-1.83	-1.58	0.14	-0.17	0.07	-1.75	-0.51	-0.94	0.11
H16	-1.15	-1.73	0.81	0.07	0.02	0.02	-3.04	-3.30	2.70	0.11
H17	1.55	-0.14	2.51	-0.11	0.09	-0.02	2.14	-0.52	-0.09	0.14
H18	0.46	-1.31	2.60	0.13	0.04	-0.08	-1.35	-9.99	3.66	0.43
H19	-1.27	1.26	1.30	-0.09	-0.03	-0.07	0.53	0.60	4.26	0.18
H20	-1.48	2.08	2.76	0.11	-0.01	-0.10	-3.83	8.82	4.93	0.50
H21	2.05	1.10	0.51	0.03	0.09	0.10	-1.70	-1.65	-1.10	0.15
H22	1.80	1.02	-1.95	0.13	-0.07	0.08	-1.42	-0.06	0.05	0.09

Sum of the work: 10.74 eV. Energy above the relaxed shape: 11.30 eV

# CC(=O)CC/C(=N\O)c1cccs1

atom	x (Å)	y (Å)	z (Å)	dx (Å)	dy (Å)	dz (Å)	Fx (eV/Å)	Fy (eV/Å)	Fz (eV/Å)	work (eV)
C1	3.34	-0.71	1.90	0.01	0.01	0.02	1.60	0.64	-0.80	0.00
C2	2.61	-0.59	0.45	0.03	0.07	-0.12	-17.11	-0.71	25.50	1.81
O3	3.27	-0.60	-0.32	0.11	0.01	0.17	16.61	0.05	-24.17	1.14
C4	0.93	-0.59	0.65	-0.14	0.07	-0.02	3.84	-7.01	-2.10	0.49
C5	0.40	-0.76	-0.75	0.00	0.03	-0.06	1.80	-0.56	-0.91	-0.02
C6	-1.03	-0.65	-0.66	0.06	0.03	-0.10	-4.63	-5.51	2.24	0.33
N7	-1.96	-1.64	-0.16	-0.11	0.03	0.07	5.63	0.02	-1.58	0.36
O8	-1.08	-2.87	0.01	0.04	-0.03	0.04	-4.42	-1.23	0.83	0.05
C9	-1.84	0.41	-0.78	-0.09	-0.19	-0.03	0.10	10.03	-1.64	0.93
C10	-1.23	1.87	-1.06	-0.06	0.06	-0.02	7.96	-10.12	0.40	0.55
C11	-2.03	2.81	-1.18	0.08	-0.06	-0.04	-7.26	5.59	-0.73	0.44
C12	-3.37	2.48	-1.10	0.02	0.04	-0.18	4.09	-5.90	1.31	0.20
S13	-3.50	0.79	-0.56	-0.04	0.03	0.03	0.00	0.05	-0.92	0.01
H14	4.48	-0.46	1.74	0.09	0.08	0.02	-2.39	-0.71	0.25	0.13
H15	2.96	-0.03	2.62	0.03	-0.04	0.03	-0.46	0.59	0.66	0.01
H16	3.22	-1.71	2.30	0.03	0.00	-0.03	0.05	-0.22	-0.05	0.00
H17	0.82	0.25	1.12	0.05	-0.01	-0.05	-1.44	4.75	2.48	0.12
H18	0.69	-1.53	1.31	-0.07	-0.05	-0.01	0.45	2.01	-1.11	0.06
H19	0.69	-1.83	-1.13	0.04	-0.08	0.01	-0.49	2.06	0.52	0.09
H20	0.95	0.05	-1.35	0.18	0.07	0.01	-1.23	-1.24	0.18	0.15
H21	-1.87	-3.54	0.23	-0.06	-0.06	0.07	2.90	2.10	-0.70	0.17
H22	-0.09	1.93	-1.29	0.02	-0.01	-0.12	-2.28	-0.05	0.68	0.06
H23	-1.99	3.84	-1.27	-0.14	-0.05	0.09	1.52	1.94	-0.56	0.18
H24	-4.22	2.92	-1.02	0.07	-0.10	-0.08	-4.83	3.42	0.23	0.35

Sum of the work: 7.64 eV. Energy above the relaxed shape: 7.72 eV

# C=CO[C@H](/C=C\O)COC

atom	x (Å)	y (Å)	z (Å)	dx (Å)	dy (Å)	dz (Å)	Fx (eV/Å)	Fy (eV/Å)	Fz (eV/Å)	work (eV)
C1	-0.68	-0.38	-2.87	-0.04	-0.01	0.00	0.16	-0.31	-0.71	0.00
C2	-0.09	-1.46	-2.36	0.05	0.03	-0.01	-0.67	-1.27	-0.05	0.04
O3	0.47	-1.68	-1.13	0.00	-0.02	0.02	-0.50	0.67	0.02	0.01
C4	0.56	-0.52	-0.28	-0.05	0.00	0.04	3.68	-0.06	-1.52	0.12
C5	1.77	-0.83	0.63	0.02	-0.02	0.01	-0.38	-0.44	0.05	0.00
C6	2.40	0.03	1.45	0.08	-0.05	0.02	-3.96	2.47	-1.85	0.24
O7	1.94	1.37	1.61	-0.03	0.00	0.00	2.56	-1.55	0.65	0.04
C8	-0.70	-0.24	0.41	0.01	-0.02	0.03	-2.01	0.99	-1.38	0.04
O9	-0.68	1.12	0.80	-0.02	0.00	-0.02	-0.05	0.40	-0.04	0.00
C10	-1.79	1.47	1.59	-0.01	-0.01	-0.02	-1.31	1.59	-1.19	-0.01
H11	-1.08	-0.41	-3.89	-0.01	0.02	-0.03	0.28	-0.16	0.76	0.01
H12	-0.73	0.55	-2.36	-0.08	-0.03	0.01	-0.03	0.62	0.29	0.01
H13	-0.16	-2.43	-2.87	0.00	0.00	0.01	0.29	0.57	0.02	0.00
H14	0.87	0.32	-0.98	0.01	-0.03	-0.04	-0.63	-0.49	1.05	0.02
H15	2.09	-1.87	0.61	-0.05	-0.05	0.01	-0.01	0.40	-0.09	0.01
H16	3.19	-0.21	2.05	0.01	-0.01	0.01	1.91	-0.43	1.35	-0.02
H17	1.07	1.50	1.27	0.00	0.01	-0.01	-1.07	-0.32	-0.52	0.00
H18	-0.81	-0.84	1.27	0.03	0.06	0.04	-0.32	-0.96	0.92	0.02
H19	-1.54	-0.39	-0.33	0.01	-0.04	-0.02	0.65	-0.03	0.99	0.01
H20	-2.78	1.33	1.02	-0.08	-0.01	-0.02	1.45	0.25	0.60	0.07
H21	-1.84	0.88	2.46	-0.02	0.01	-0.06	0.02	-0.54	0.99	0.03
H22	-1.68	2.57	1.86	-0.01	0.05	-0.01	-0.10	-1.40	-0.35	0.03

Sum of the work: 0.65 eV. Energy above the relaxed shape: 0.63 eV